Calculated geometry and vibrations of OCNc1cccc(Br)c1, C7H8BrNO (gas phase, Å, at the energy minimum):

Frequencies (harmonic, cm-1): 42, 89, 164, 176, 216, 280, 316, 352, 415, 444, 501, 552, 620, 635, 685, 697, 780, 849, 870, 883, 983, 1006, 1021, 1048, 1097, 1117, 1148, 1190, 1240, 1269, 1338, 1341, 1385, 1432, 1444, 1519, 1527, 1540, 1627, 1648, 3064, 3144, 3188, 3191, 3204, 3224, 3596, 3822
Zero-point energy: 370 kJ/mol
Entropy at 298.15 K (vibrations below 60 cm^-1 counted as 60): 409.6 J/(mol K)
Rotational constants (GHz): 2.420, 0.400, 0.359

18
OCNc1cccc(Br)c1
O 2.880 -0.664 -0.483
C 2.359 -0.538 0.827
N 1.334 0.453 0.974
C 0.100 0.282 0.348
C -0.381 -0.974 -0.034
C -1.641 -1.095 -0.609
C -2.448 0.014 -0.825
C -1.954 1.255 -0.446
Br -3.014 2.794 -0.724
C -0.705 1.406 0.128
H 2.174 -0.962 -1.062
H 3.201 -0.248 1.448
H 1.978 -1.493 1.186
H 1.681 1.396 0.905
H 0.211 -1.864 0.125
H -1.997 -2.074 -0.897
H -3.424 -0.078 -1.276
H -0.355 2.389 0.414